## Computed vibrations of CC(=O)NC[C@](C)(C/C=N\O)c1c(N)cnc2nc[nH]c12, C13H18N6O2 (isolated molecules, harmonic)

Frequencies (harmonic, cm-1): 34, 40, 51, 65, 74, 82, 107, 118, 138, 161, 181, 213, 231, 250, 271, 287, 303, 322, 360, 379, 387, 406, 412, 424, 454, 461, 489, 506, 544, 560, 601, 616, 622, 630, 661, 670, 685, 705, 714, 779, 803, 819, 838, 856, 881, 897, 906, 907, 928, 935, 966, 979, 1000, 1024, 1038, 1064, 1082, 1111, 1129, 1150, 1176, 1176, 1194, 1235, 1280, 1284, 1303, 1322, 1335, 1344, 1346, 1354, 1371, 1392, 1398, 1406, 1412, 1421, 1468, 1479, 1488, 1494, 1506, 1510, 1524, 1531, 1564, 1565, 1615, 1638, 1670, 1710, 1716, 3027, 3060, 3075, 3090, 3091, 3132, 3145, 3146, 3148, 3151, 3164, 3175, 3252, 3418, 3566, 3661, 3678, 3845
Zero-point energy: 200.6 kcal/mol
Entropy at 298.15 K (vibrations below 60 cm^-1 counted as 60): 603.8 J/(mol K)
Rotational constants (GHz): 0.390, 0.277, 0.203